**Calculated bond dissociation enthalpy by substituent (gas phase, 298.15 K, machine-learned potential, ±0.6 kcal/mol)**

substituent: molecule | product | bond dissociation enthalpy (kcal/mol)
- vinyl: C=CC(O)(C#N)CBr | C=C[C](O)CBr + [C]#N | 94.6
- 4-cyanophenyl: N#Cc1ccc(C(O)(C#N)CBr)cc1 | N#Cc1ccc([C](O)CBr)cc1 + [C]#N | 96.4
- 4-chlorophenyl: N#CC(O)(CBr)c1ccc(Cl)cc1 | [C]#N + O[C](CBr)c1ccc(Cl)cc1 | 98.0
- fluoromethyl: N#CC(O)(CF)CBr | [C]#N + O[C](CF)CBr | 105.1
- cyanomethyl: N#CCC(O)(C#N)CBr | N#CC[C](O)CBr + [C]#N | 105.2
- H: N#CC(O)CBr | [C]#N + O[CH]CBr | 107.7

- H: COC(=O)CP(C)(C)=O | CO[C]=O + [CH2]P(C)(C)=O | 94.1
- chloro: CP(C)(=O)CC(=O)OCCl | [CH2]P(C)(C)=O + O=[C]OCCl | 95.4
- benzyl: CP(C)(=O)CC(=O)OCCc1ccccc1 | [CH2]P(C)(C)=O + O=[C]OCCc1ccccc1 | 95.6
- acetamido: CC(=O)NCOC(=O)CP(C)(C)=O | CC(=O)NCO[C]=O + [CH2]P(C)(C)=O | 97.5
- acetyl: CC(=O)COC(=O)CP(C)(C)=O | CC(=O)CO[C]=O + [CH2]P(C)(C)=O | 97.9
- nitro: CP(C)(=O)CC(=O)OC[N+](=O)[O-] | [CH2]P(C)(C)=O + O=[C]OC[N+](=O)[O-] | 98.6
- carbamoyl: CP(C)(=O)CC(=O)OCC(N)=O | [CH2]P(C)(C)=O + NC(=O)CO[C]=O | 99.9